**Calculated bond strengths (isolated molecules, 298.15 K, from a machine-learned potential, ±0.4 kcal/mol)**

**NC(=O)CN=C=O**

bond: radicals formed, bond dissociation enthalpy (kcal/mol)
C-N: amino radical ([NH2]) + O=[C]CN=C=O, 99.9
C-C: N[C]=O + [CH2]N=C=O, 80.9
C-N: [CH2]C(N)=O + [N]=C=O, 87.9
N-H: [NH]C(=O)CN=C=O + hydrogen atom ([H]), 114.2
C-H: NC(=O)[CH]N=C=O + hydrogen atom ([H]), 85.8

**NCCN=C=O**

C-N: amino radical ([NH2]) + [CH2]CN=C=O, 88.0
C-C: [CH2]N + [CH2]N=C=O, 78.1
C-N: [CH2]CN + [N]=C=O, 93.5
N-H: [NH]CCN=C=O + hydrogen atom ([H]), 101.3
C-H: N[CH]CN=C=O + hydrogen atom ([H]), 92.5
C-H: NC[CH]N=C=O + hydrogen atom ([H]), 92.7

**NCN=C=O**

C-N: amino radical ([NH2]) + [CH2]N=C=O, 82.6
C-N: [CH2]N + [N]=C=O, 87.2
N-H: [NH]CN=C=O + hydrogen atom ([H]), 102.7
C-H: N[CH]N=C=O + hydrogen atom ([H]), 90.1